Conformers, computed (isolated molecules, atoms numbered as in the SMILES, hydrogens last, ±0.4 kJ/mol)

O=C(O)[C@H]1CCC=C[C@H]1CF:

| conformer | shape | energy above the lowest (kJ/mol) |
| --- | --- | --- |
| 1 | O1-C2-O3-H12 -4°; O1-C2-C4-C5 -15°; C8-C9-C10-F11 -165° | 0.0 |
| 2 | O1-C2-O3-H12 4°; O1-C2-C4-C5 150°; C8-C9-C10-F11 -163° | 4.4 |
| 3 | O1-C2-O3-H12 0°; O1-C2-C4-C5 -117°; C8-C9-C10-F11 -71° | 4.5 |
| 4 | O1-C2-O3-H12 -5°; O1-C2-C4-C5 -32°; C8-C9-C10-F11 56° | 10.3 |
| 5 | O1-C2-O3-H12 -178°; O1-C2-C4-C5 -17°; C8-C9-C10-F11 179° | 14.0 |

O=C(O)[C@H]1CCC=C[C@@H]1CF:

| conformer | shape | energy above the lowest (kJ/mol) |
| --- | --- | --- |
| 1 | O1-C2-O3-H12 1°; O1-C2-C4-C5 -106°; C8-C9-C10-F11 -63° | 0.0 |
| 2 | O1-C2-O3-H12 1°; O1-C2-C4-C5 -99°; C8-C9-C10-F11 61° | 1.8 |
| 3 | O1-C2-O3-H12 -1°; O1-C2-C4-C5 -128°; C8-C9-C10-F11 173° | 2.3 |
| 4 | O1-C2-O3-H12 0°; O1-C2-C4-C5 118°; C8-C9-C10-F11 62° | 4.9 |
| 5 | O1-C2-O3-H12 0°; O1-C2-C4-C5 8°; C8-C9-C10-F11 -65° | 8.5 |

CC(=O)c1ccc(Br)o1:

| conformer | shape | energy above the lowest (kJ/mol) |
| --- | --- | --- |
| 1 | C1-C2-C4-C5 180° | 0.0 |
| 2 | C1-C2-C4-C5 0° | 6.0 |